**Effects of one substituent (calculated, gas phase, 298.15 K, machine-learned potential, ±3 kJ/mol)**

Addition of bromine to the C=C bond with BrBr:

substituent	molecule	product	reaction enthalpy (kJ/mol)
H	O=C(O)CC1=CCCC1	O=C(O)CC1(Br)CCCC1Br	-119.7
ethyl	CCC1CCC=C1CC(=O)O	CCC1CCC(Br)C1(Br)CC(=O)O	-113.7
carbamoyl	NC(=O)C1CCC=C1CC(=O)O	NC(=O)C1CCC(Br)C1(Br)CC(=O)O	-111.4
aminomethyl	NCC1CCC=C1CC(=O)O	NCC1CCC(Br)C1(Br)CC(=O)O	-109.3
2-furyl	O=C(O)CC1=CCCC1c1ccco1	O=C(O)CC1(Br)C(Br)CCC1c1ccco1	-108.4
2-thienyl	O=C(O)CC1=CCCC1c1cccs1	O=C(O)CC1(Br)C(Br)CCC1c1cccs1	-108.4

Deprotonation enthalpy:

substituent	molecule	product	deprotonation enthalpy (kJ/mol)
dihydroxyboryl	CC(=O)CC(=O)CC(=O)B(O)O	CC(=O)CC(=O)[CH-]C(=O)B(O)O	1324.4
bromo	CC(=O)CC(=O)CC(=O)Br	CC(=O)CC(=O)[CH-]C(=O)Br	1329.0
carboxy	CC(=O)CC(=O)CC(=O)C(=O)O	CC(=O)CC(=O)[CH-]C(=O)C(=O)O	1361.3
4-chlorophenyl	CC(=O)CC(=O)CC(=O)c1ccc(Cl)cc1	CC(=O)CC(=O)[CH-]C(=O)c1ccc(Cl)cc1	1370.7
phenyl	CC(=O)CC(=O)CC(=O)c1ccccc1	CC(=O)CC(=O)[CH-]C(=O)c1ccccc1	1378.0
H	CC(=O)CC(=O)CC=O	CC(=O)CC(=O)[CH-]C=O	1384.9
amino	CC(=O)CC(=O)CC(N)=O	CC(=O)CC(=O)[CH-]C(N)=O	1413.9